Distorted molecules: computed positions (Å) and forces (meV/Å, ±9); atoms in the order of the SMILES, hydrogens last

COC(=O)COC(=N)Cc1ccc(C#N)cc1

Energy above the relaxed shape: 3202 meV

atom  x (Å)   y (Å)   z (Å)   Fx (meV/Å)  Fy (meV/Å)  Fz (meV/Å)
C1    -1.245  -1.970  -4.664  -9          2           -6
O2    -1.477  -2.509  -3.356  8           -11         -21
C3    -1.739  -1.591  -2.420  -16         29          11
O4    -1.798  -0.408  -2.616  8           -18         5
C5    -1.998  -2.275  -1.093  -16         9           13
O6    -2.055  -1.332  -0.043  29          -4          -1
C7    -0.868  -0.770  0.280   -30         -14         -22
N8    0.210   -1.172  -0.245  -6          -8          -9
C9    -1.095  0.329   1.288   -22         -18         19
C10   0.169   1.015   1.709   -50         -26         -21
C11   0.628   2.136   1.016   135         161         -49
C12   1.812   2.761   1.379   -993        -103        -704
C13   2.556   2.261   2.449   -11171      -5903       -3524
C14   3.580   2.802   2.773   22578       11944       7140
N15   4.763   3.429   3.148   -9849       -5222       -3122
C16   2.111   1.137   3.148   -888        -869        97
C17   0.925   0.523   2.773   164         -4          151
H18   -2.119  -1.420  -5.004  13          -11         3
H19   -0.387  -1.304  -4.645  3           5           2
H20   -1.054  -2.825  -5.301  -7          4           5
H21   -2.976  -2.749  -1.127  15          3           0
H22   -1.228  -3.023  -0.920  -1          1           2
H23   0.998   -0.642  0.110   23          6           6
H24   -1.789  1.037   0.834   -3          12          -1
H25   -1.607  -0.107  2.146   9           5           -6
H26   0.053   2.520   0.185   -15         6           -15
H27   2.162   3.631   0.844   45          -11         42
H28   2.692   0.756   3.975   50          42          1
H29   0.579   -0.347  3.314   -2          -7          6

NS(=O)(=O)CBr

Energy above the relaxed shape: 307 meV

atom  x (Å)   y (Å)   z (Å)   Fx (meV/Å)  Fy (meV/Å)  Fz (meV/Å)
N1    1.161   -0.505  -0.769  -1926       -708        -2209
S2    -0.080  -0.665  0.260   -3740       -2378       -3109
O3    0.331   -0.960  1.559   1116        -90         1802
O4    -1.070  -1.555  -0.396  1996        1895        1060
C5    -0.856  0.910   0.241   -545        1400        -679
Br6   0.323   2.306   0.903   -61         -137        -14
H7    1.107   -1.146  -1.594  -119        896         1291
H8    2.003   -0.533  -0.313  2485        8           1166
H9    -1.135  1.213   -0.800  310         -558        965
H10   -1.745  0.915   0.890   485         -328        -272

N#CCCSSCc1ccc(C(F)(F)F)cc1

Energy above the relaxed shape: 8955 meV

atom  x (Å)   y (Å)   z (Å)   Fx (meV/Å)  Fy (meV/Å)  Fz (meV/Å)
N1    -0.395  -3.456  -1.987  8437        -6263       -10854
C2    -0.977  -3.001  -1.225  -9809       6488        12191
C3    -1.836  -2.436  -0.111  4461        -5337       4290
C4    -0.759  -1.779  1.054   -8712       -676        -1651
S5    -1.773  -1.037  2.357   1370        -1099       1026
S6    -2.865  0.304   1.503   -217        2578        -934
C7    -1.676  1.855   1.407   -2954       -1637       -8163
C8    -0.420  1.446   0.553   -6726       2407        -102
C9    0.690   1.355   1.179   5976        -999        3431
C10   1.965   0.947   0.593   -22610      -421        -8538
C11   1.803   0.788   -0.713  1491        -1680       -3443
C12   3.134   0.389   -1.644  -6910       787         4305
F13   3.866   -0.350  -0.861  1791        -726        -299
F14   2.720   -0.212  -2.703  565         -1352       -1691
F15   3.626   1.522   -1.928  2854        2254        -1231
C16   0.533   0.976   -1.332  8304        -3077       -10770
C17   -0.536  1.344   -0.869  -6288       1784        6615
H18   -2.503  -1.816  -0.449  -3193       4059        -1903
H19   -2.533  -3.249  0.487   2160        1513        -1732
H20   -0.300  -2.492  1.526   2815        -4182       2242
H21   -0.216  -1.186  0.525   3644        3940        -2655
H22   -2.436  2.627   0.740   2211        -2028       1804
H23   -1.607  2.218   2.311   993         1725        4692
H24   0.691   1.551   2.232   6           55          508
H25   2.701   1.028   0.910   20672       1655        9939
H26   0.481   0.882   -2.649  689         -18         3892
H27   -1.476  1.466   -1.304  -1016       249         -971